## Calculated enthalpies of isomers (isolated molecules, 298.15 K)

### C13H17NO2S (±0.7 kcal/mol)

isomer	enthalpy above the lowest of these (kcal/mol)
NCc1ccccc1C(=O)O[C@H]1CCCCS1	12.3
C=C[C@H](OC/C=C/[S@@](C)=O)c1ccc(N)cc1	74.7
C=C[C@H](Cc1ccccc1)N/C=C\S(C)(=O)=O	50.8
CC(C)(C)c1cc2cccc(S(C)(=O)=O)c2[nH]1	12.4
CS(=O)(=O)[C@H]1CCC=C[C@@H]1c1ccc(N)cc1	28.2
C=C[C@H](OC/C=C/c1ccc(N)cc1)[S@@](C)=O	72.4
O=C(Oc1cccs1)N1CC[C@H]2CCCC[C@H]21	15.3
O=C(O)c1ccccc1NC[C@H]1CCCSC1	0.0
O=S(=O)(NCC1CC1)c1cccc(C2CC2)c1	67.9
CC(C)(C)c1c[nH]c2cc(S(C)(=O)=O)ccc12	17.5
C=C[C@@H](C[C@@H](C=C)S(C)(=O)=O)c1ccncc1	56.8
CS[C@@H]1CC[C@@H](c2ccc([N+](=O)[O-])cc2)CC1	74.5

### C9H11N (±0.5 kcal/mol)

isomer	enthalpy above the lowest of these (kcal/mol)
C=Cc1ccccc1NC	0.0
CC#C[C@H]1CC[C@@H]1CC#N	40.6
C#C[C@H](C=C)N/C=C/C=C	68.6
C=CC/C=C/C=N/C#CC	61.8
N#C[C@H]1C=C(C2CCC2)C1	40.5
NC[C@H]1C=CC2=CC=C[C@H]21	21.5

### C9H12N6O2S (±0.8 kcal/mol)

isomer	enthalpy above the lowest of these (kcal/mol)
S[C@H]1CN(CCOc2nnno2)Cc2[nH]ncc21	58.2
CO[C@H](N)N(C(=O)c1nsnc1C)c1cn[nH]c1	0.0
CN(COc1scnc1NO)c1ccnc(N)n1	21.0

### C9H11NO3 (±0.6 kcal/mol)

isomer	enthalpy above the lowest of these (kcal/mol)
C#CCC(=O)O[C@H](C=C)NC(C)=O	3.8
C#CCCC(=O)O[C@H](C=C)C(N)=O	0.0

### C15H20N2O (±0.3 kcal/mol)

isomer	enthalpy above the lowest of these (kcal/mol)
C[C@H]1CCCC[C@@H]1Oc1ccc2c(c1)ncn2C	0.0
C[C@H]1CCCC[C@H]1Oc1ccc2c(c1)ncn2C	0.4

### C4H4O2 (±0.16 kcal/mol)

isomer	enthalpy above the lowest of these (kcal/mol)
CC#C/C=[O+]/[O-]	0.9
CC#C/C=[O+]\[O-]	0.0